Computed positions (Å), relaxed positions (Å), forces (eV/Å, ±0.009) and work on the way back, half of force times distance (eV), a distorted molecule. Atoms in the order of the SMILES, hydrogens last

## C=CCc1ccc(C(C)C)[nH]1

atom x y z x0 y0 z0 Fx Fy Fz work
C1 3.122 -0.092 2.530 3.131 -0.229 2.456 7.859 -9.643 5.207 0.503
C2 2.628 0.631 1.721 2.655 0.747 1.683 -4.109 9.114 -8.559 0.636
C3 1.262 1.467 2.098 1.401 1.516 1.977 3.320 -1.739 0.212 0.175
C4 0.277 1.321 1.041 0.354 1.287 0.935 0.787 -4.840 -1.429 0.188
C5 -0.331 2.174 0.209 -0.462 2.153 0.253 -4.060 -0.544 -1.499 0.239
C6 -1.459 1.539 -0.657 -1.296 1.375 -0.603 8.014 -7.066 5.026 1.368
C7 -1.063 0.072 -0.510 -0.962 0.053 -0.425 2.003 3.578 3.301 0.207
C8 -1.438 -1.212 -1.071 -1.467 -1.199 -1.072 -0.237 1.273 -0.504 0.012
C9 -0.174 -1.662 -1.825 -0.358 -1.911 -1.848 -5.951 -7.822 4.003 1.475
C10 -2.570 -0.993 -2.044 -2.646 -0.899 -1.986 -1.962 5.263 2.389 0.391
N11 0.156 -0.122 0.542 0.039 0.018 0.517 -13.022 23.285 -11.153 2.531
H12 2.667 -0.454 3.384 2.636 -0.501 3.380 -0.969 -0.367 1.855 0.020
H13 4.102 -0.770 2.261 4.029 -0.769 2.194 -2.139 2.027 0.776 0.053
H14 3.342 0.951 0.787 3.167 0.999 0.761 -2.521 -0.608 1.904 0.181
H15 1.693 2.427 2.053 1.613 2.585 2.006 -0.085 1.651 0.535 0.121
H16 1.045 1.150 3.175 1.032 1.232 2.966 -0.249 0.505 -1.626 0.192
H17 -0.347 3.220 0.243 -0.467 3.224 0.362 0.429 1.305 0.591 0.012
H18 -2.165 1.823 -1.293 -2.054 1.744 -1.272 -2.527 1.621 -2.436 -0.230
H19 -1.891 -1.837 -0.241 -1.813 -1.875 -0.282 1.264 0.033 -1.013 0.069
H20 -0.672 -2.719 -2.277 -0.729 -2.838 -2.284 1.242 1.780 0.822 -0.144
H21 0.038 -1.338 -2.685 0.004 -1.270 -2.653 1.751 4.030 -6.165 0.009
H22 0.590 -2.122 -1.314 0.491 -2.157 -1.210 1.920 -0.099 1.541 -0.013
H23 -2.990 -1.895 -2.233 -3.027 -1.821 -2.426 -1.134 -2.517 -1.918 0.113
H24 -3.493 -0.451 -1.397 -3.458 -0.416 -1.444 2.246 -1.294 -1.348 0.048
H25 -2.408 -0.157 -2.811 -2.339 -0.240 -2.799 0.082 -1.992 0.507 0.089
H26 0.479 -0.756 0.885 0.527 -0.807 0.815 8.051 -16.929 8.982 0.311

Sum of the work: 8.558 eV. Energy above the relaxed shape: 9.016 eV